Computed isomers (gas phase, 298.15 K, ±0.2 kcal/mol)

**C12H14N2O**

isomer: ΔH relative to the lowest isomer listed (kcal/mol)
C(#C[C@H]1Cc2nc[nH]c21)[C@H]1CCCOC1: 0.1
C(#C[C@H]1Cc2nc[nH]c21)[C@@H]1CCCOC1: 0.0

**C6H6F2N4O2S**

N[C@H]1S[C@@]1(NC(=O)c1cnno1)C(F)F: 1.4
N[C@H]1S[C@]1(NC(=O)c1cnno1)C(F)F: 0.0